Distorted molecules, calculated positions (pm) and forces (nN, ±0.014). Atoms in the order of the SMILES, hydrogens last

**NCNC(=O)O**

Energy above the relaxed shape: 41 zJ

N1: at (-131.9, -111.7, 77.0); force (1.513, -0.871, -0.037)
C2: at (-0.2, -56.7, 111.5); force (-7.099, 7.053, 1.453)
N3: at (35.8, 62.9, 30.9); force (0.582, -1.490, -0.079)
C4: at (69.1, 43.8, -98.4); force (0.026, 0.230, 0.065)
O5: at (77.1, -64.0, -153.1); force (0.036, -0.041, -0.011)
O6: at (93.6, 161.2, -161.3); force (-0.032, -0.006, -0.054)
H7: at (-207.4, -44.6, 79.7); force (0.479, 0.291, 0.155)
H8: at (-126.5, -149.2, -16.8); force (-0.186, -0.047, -0.060)
H9: at (71.0, -126.7, 104.9); force (4.033, -3.989, -0.554)
H10: at (-10.7, -15.5, 214.9); force (0.675, -0.998, -1.102)
H11: at (20.1, 156.9, 62.0); force (-0.019, -0.145, 0.251)
H12: at (116.5, 137.4, -251.7); force (-0.010, 0.013, -0.026)

**CP(C)/C=C\C[SiH3]**

Energy above the relaxed shape: 837 zJ

C1: at (193.4, 104.0, 93.3); force (-6.009, 1.193, -9.156)
P2: at (10.2, 51.6, 125.3); force (4.439, -1.986, 4.755)
C3: at (-41.0, 200.6, 226.5); force (-13.189, -7.158, -17.088)
C4: at (-65.4, 65.9, -26.8); force (-2.468, 8.557, -8.484)
C5: at (-112.5, -19.0, -125.4); force (1.924, 1.934, 9.705)
C6: at (-119.3, -154.2, -71.1); force (-6.099, -1.543, -28.357)
Si7: at (12.1, -250.4, -163.2); force (3.472, -0.861, -3.791)
H8: at (191.6, 203.6, 34.7); force (0.334, -1.646, 2.622)
H9: at (227.1, 36.6, 12.0); force (0.562, -0.191, 1.730)
H10: at (233.0, 97.6, 185.0); force (3.448, 0.066, 4.662)
H11: at (3.7, 214.8, 302.5); force (8.859, 2.087, 16.210)
H12: at (-154.8, 176.2, 230.1); force (3.006, 1.617, 1.083)
H13: at (-25.9, 275.4, 157.5); force (0.099, 3.654, -2.073)
H14: at (-77.9, 184.1, -68.3); force (0.623, -4.284, 1.990)
H15: at (-175.8, 24.1, -195.4); force (-0.878, 0.227, -2.830)
H16: at (-216.2, -203.8, -129.7); force (3.244, 1.252, 3.422)
H17: at (-108.0, -172.7, 13.2); force (1.619, -3.571, 22.213)
H18: at (160.0, -208.9, -126.4); force (-2.316, -0.237, -0.235)
H19: at (1.9, -225.7, -323.0); force (-0.084, -0.011, 2.976)
H20: at (16.8, -401.7, -160.6); force (-0.586, 0.901, 0.646)

**SC/N=C/c1ccccc1**

Energy above the relaxed shape: 89 zJ

S1: at (30.5, 137.7, 408.2); force (-0.016, -0.018, 0.003)
C2: at (118.5, 19.6, 302.3); force (-0.007, 0.011, 0.007)
N3: at (39.9, -16.6, 186.8); force (0.012, 0.005, -0.023)
C4: at (80.7, 26.8, 74.3); force (0.024, 0.017, 0.029)
C5: at (10.0, -0.4, -51.3); force (-0.033, -0.014, -0.056)
C6: at (-108.8, -73.8, -53.5); force (-0.098, -0.069, 0.039)
C7: at (-173.3, -97.6, -173.9); force (0.084, 0.018, 0.111)
C8: at (-119.9, -48.7, -293.0); force (0.069, 0.126, -0.445)
C9: at (-1.8, 24.4, -291.5); force (2.327, 2.119, -5.037)
C10: at (62.9, 48.4, -170.7); force (0.202, 0.184, -0.336)
H11: at (-73.1, 57.3, 434.4); force (0.015, 0.014, -0.004)
H12: at (212.6, 69.4, 276.6); force (0.001, -0.006, -0.002)
H13: at (140.3, -69.9, 359.9); force (0.001, -0.003, -0.004)
H14: at (171.6, 87.7, 66.1); force (-0.014, -0.014, -0.004)
H15: at (-148.8, -110.9, 39.8); force (0.020, 0.022, -0.039)
H16: at (-265.3, -154.3, -175.3); force (0.014, 0.016, -0.025)
H17: at (-170.6, -67.3, -386.7); force (-0.007, -0.018, 0.033)
H18: at (48.1, 70.2, -402.2); force (-2.588, -2.379, 5.733)
H19: at (154.9, 105.5, -168.9); force (-0.005, -0.011, 0.020)